# Bond dissociation enthalpies (computed, isolated molecules, 298.15 K, machine-learned potential, ±0.02 eV)

## CCCC(C)(C)C1CC1

bond: radicals formed; bond dissociation enthalpy (eV)
C-C: [CH2]CC + C[C](C)C1CC1; 3.623
C-C: CCC[C](C)C1CC1 + [CH3] (methyl radical); 3.651
C-C: [CH2]C (ethyl radical) + [CH2]C(C)(C)C1CC1; 3.840
C-C: [CH3] (methyl radical) + [CH2]CC(C)(C)C1CC1; 3.850
C-C: CCC[C](C)C + [CH]1CC1; 4.097
C-H: C[CH]CC(C)(C)C1CC1 + [H] (hydrogen atom); 4.258
C-H: CC[CH]C(C)(C)C1CC1 + [H] (hydrogen atom); 4.314
C-H: [CH2]CCC(C)(C)C1CC1 + [H] (hydrogen atom); 4.395
C-H: [CH2]C(C)(CCC)C1CC1 + [H] (hydrogen atom); 4.415
C-H: CCCC(C)(C)[C]1CC1 + [H] (hydrogen atom); 4.549
C-H: CCCC(C)(C)C1[CH]C1 + [H] (hydrogen atom); 4.690

## CCCCCCOC

C-O: CCCCCC[O] + [CH3] (methyl radical); 3.598
C-O: [CH2]CCCCC + C[O] (methoxy radical); 3.699
C-C: [CH2]CCCC + [CH2]OC; 3.722
C-C: [CH2]C (ethyl radical) + [CH2]CCCOC; 3.807
C-C: [CH2]CC + [CH2]CCOC; 3.832
C-C: [CH3] (methyl radical) + [CH2]CCCCOC; 3.849
C-C: [CH2]CCC + [CH2]COC; 3.863
C-H: CCCCC[CH]OC + [H] (hydrogen atom); 4.100
C-H: [CH2]OCCCCCC + [H] (hydrogen atom); 4.156
C-H: C[CH]CCCCOC + [H] (hydrogen atom); 4.256
C-H: CCC[CH]CCOC + [H] (hydrogen atom); 4.269
C-H: CC[CH]CCCOC + [H] (hydrogen atom); 4.285
C-H: CCCC[CH]COC + [H] (hydrogen atom); 4.315
C-H: [CH2]CCCCCOC + [H] (hydrogen atom); 4.369

## O=CCC(O)C(=O)O

C-C: [CH2]C=O + O=C(O)[CH]O; 2.982
C-H: O=CC[C](O)C(=O)O + [H] (hydrogen atom); 3.655
C-C: [CH]=O (formyl radical) + [CH2]C(O)C(=O)O; 3.682
C-C: O=CC[CH]O + O=[C]O; 3.803
C-O: O=CC[CH]C(=O)O + [OH] (hydroxyl radical); 3.913
C-H: O=[C]CC(O)C(=O)O + [H] (hydrogen atom); 3.953
C-H: O=C[CH]C(O)C(=O)O + [H] (hydrogen atom); 3.956
O-H: [O]C(CC=O)C(=O)O + [H] (hydrogen atom); 4.749
C-O: O=[C]C(O)CC=O + [OH] (hydroxyl radical); 4.778
O-H: [O]C(=O)C(O)CC=O + [H] (hydrogen atom); 4.834

## O=CC=CC=C[SiH3]

Si-H: O=CC=CC=C[SiH2] + [H] (hydrogen atom); 3.863
C-H: O=[C]C=CC=C[SiH3] + [H] (hydrogen atom); 3.924
C-H: O=CC=C[C]=C[SiH3] + [H] (hydrogen atom); 4.149
C-Si: [CH]=CC=CC=O + [SiH3]; 4.255
C-C: [CH]=O (formyl radical) + [CH]=CC=C[SiH3]; 4.268
C-H: O=CC=[C]C=C[SiH3] + [H] (hydrogen atom); 4.413
C-H: O=CC=CC=[C][SiH3] + [H] (hydrogen atom); 4.521
C-H: O=C[C]=CC=C[SiH3] + [H] (hydrogen atom); 4.919
C-C: [CH]=CC=O + [CH]=C[SiH3]; 5.006

## CSC1CCN(S)CC1

N-S: CSC1CC[N]CC1 + [SH] (sulfanyl radical); 2.748
S-H: CSC1CCN([S])CC1 + [H] (hydrogen atom); 3.068
C-S: C[S] + SN1CC[CH]CC1; 3.152
C-S: [CH3] (methyl radical) + [S]C1CCN(S)CC1; 3.200
C-H: CS[C]1CCN(S)CC1 + [H] (hydrogen atom); 4.017
C-H: [CH2]SC1CCN(S)CC1 + [H] (hydrogen atom); 4.053
C-H: CSC1C[CH]N(S)CC1 + [H] (hydrogen atom); 4.062
C-H: CSC1[CH]CN(S)CC1 + [H] (hydrogen atom); 4.366

## C#CC(C)CCC(=O)O

C-C: C#C[CH]C + [CH2]CC(=O)O; 3.409
C-C: C#C[CH]CCC(=O)O + [CH3] (methyl radical); 3.432
C-H: C#C[C](C)CCC(=O)O + [H] (hydrogen atom); 3.784
C-C: C#CC([CH2])C + [CH2]C(=O)O; 3.828
C-C: C#CC(C)C[CH2] + O=[C]O; 4.073
C-H: C#CC(C)C[CH]C(=O)O + [H] (hydrogen atom); 4.109
C-H: C#CC(C)[CH]CC(=O)O + [H] (hydrogen atom); 4.390
C-H: C#CC([CH2])CCC(=O)O + [H] (hydrogen atom); 4.483
C-O: C#CC(C)CC[C]=O + [OH] (hydroxyl radical); 4.759
O-H: C#CC(C)CCC([O])=O + [H] (hydrogen atom); 4.768
C-C: [C]#C + C[CH]CCC(=O)O; 5.401
C-H: [C]#CC(C)CCC(=O)O + [H] (hydrogen atom); 5.766